Computed electron affinities of radicals (gas phase, 298.15 K, ±0.6 kcal/mol):

radical                                anion                                  electron affinity (kcal/mol)
COC(=O)c1ccc2c(c1)[N]C=C2[N+](=O)[O-]  COC(=O)c1ccc2c([N+](=O)[O-])c[n-]c2c1  88.2
[NH]Cc1nc(Br)cs1                       [NH-]Cc1nc(Br)cs1                      38.8
[NH]c1ccc(CC(=O)Cc2ccncc2)cc1          [NH-]c1ccc(CC(=O)Cc2ccncc2)cc1         47.9
Nc1ccc([CH]C(=O)Cc2ccncc2)cc1          Nc1ccc([CH-]C(=O)Cc2ccncc2)cc1         49.7
Nc1ccc(CC(=O)[CH]c2ccncc2)cc1          Nc1ccc(CC(=O)[CH-]c2ccncc2)cc1         59.2
CC(C)C1=C[N]c2cc(Br)ccc21              CC(C)c1c[n-]c2cc(Br)ccc12              60.8